# Computed bond strengths (gas phase, 298.15 K, from a machine-learned potential, ±0.5 kcal/mol)

## CCCC(C(=O)O)S(C)=O

bond	radicals formed	bond dissociation enthalpy (kcal/mol)
O-H	CCCC(C([O])=O)S(C)=O + hydrogen atom, [H]	112.8
C-O	CCCC([C]=O)S(C)=O + hydroxyl radical, [OH]	111.3
C-H	[CH2]S(=O)C(CCC)C(=O)O + hydrogen atom, [H]	102.4
C-H	[CH2]CCC(C(=O)O)S(C)=O + hydrogen atom, [H]	101.5
C-H	C[CH]CC(C(=O)O)S(C)=O + hydrogen atom, [H]	98.6
C-H	CC[CH]C(C(=O)O)S(C)=O + hydrogen atom, [H]	97.6
C-H	CCC[C](C(=O)O)S(C)=O + hydrogen atom, [H]	92.9
C-C	CCC[CH]S(C)=O + O=[C]O	91.2
C-C	methyl radical, [CH3] + [CH2]CC(C(=O)O)S(C)=O	90.2
C-C	ethyl radical, [CH2]C + [CH2]C(C(=O)O)S(C)=O	87.8
C-C	[CH2]CC + CS(=O)[CH]C(=O)O	87.1
C-S	CCCC([S]=O)C(=O)O + methyl radical, [CH3]	57.9
C-S	CCC[CH]C(=O)O + C[S]=O	48.2

## CCCC(C)C(=O)O

bond	radicals formed	bond dissociation enthalpy (kcal/mol)
O-H	CCCC(C)C([O])=O + hydrogen atom, [H]	109.2
C-O	CCCC(C)[C]=O + hydroxyl radical, [OH]	109.0
C-H	[CH2]C(CCC)C(=O)O + hydrogen atom, [H]	102.2
C-H	[CH2]CCC(C)C(=O)O + hydrogen atom, [H]	101.5
C-H	CC[CH]C(C)C(=O)O + hydrogen atom, [H]	99.9
C-H	C[CH]CC(C)C(=O)O + hydrogen atom, [H]	99.0
C-C	C[CH]CCC + O=[C]O	91.4
C-H	CCC[C](C)C(=O)O + hydrogen atom, [H]	90.4
C-C	methyl radical, [CH3] + [CH2]CC(C)C(=O)O	89.7
C-C	ethyl radical, [CH2]C + [CH2]C(C)C(=O)O	89.3
C-C	CCC[CH]C(=O)O + methyl radical, [CH3]	82.9
C-C	[CH2]CC + C[CH]C(=O)O	81.8

## CCCC(O)C(=O)O

bond	radicals formed	bond dissociation enthalpy (kcal/mol)
O-H	CCCC(O)C([O])=O + hydrogen atom, [H]	111.7
C-O	CCCC(O)[C]=O + hydroxyl radical, [OH]	110.4
O-H	CCCC([O])C(=O)O + hydrogen atom, [H]	108.7
C-H	[CH2]CCC(O)C(=O)O + hydrogen atom, [H]	101.6
C-H	CC[CH]C(O)C(=O)O + hydrogen atom, [H]	100.6
C-H	C[CH]CC(O)C(=O)O + hydrogen atom, [H]	98.7
C-C	ethyl radical, [CH2]C + [CH2]C(O)C(=O)O	90.2
C-C	CCC[CH]O + O=[C]O	89.9
C-O	CCC[CH]C(=O)O + hydroxyl radical, [OH]	89.7
C-C	methyl radical, [CH3] + [CH2]CC(O)C(=O)O	89.5
C-H	CCC[C](O)C(=O)O + hydrogen atom, [H]	82.0
C-C	[CH2]CC + O=C(O)[CH]O	75.5

## CN(C)CC(CC(=O)O)C(=O)O

bond	radicals formed	bond dissociation enthalpy (kcal/mol)
C-O	CN(C)CC([C]=O)CC(=O)O + hydroxyl radical, [OH]	111.2
O-H	CN(C)CC(CC([O])=O)C(=O)O + hydrogen atom, [H]	110.7
C-O	CN(C)CC(C[C]=O)C(=O)O + hydroxyl radical, [OH]	110.2
O-H	CN(C)CC(CC(=O)O)C([O])=O + hydrogen atom, [H]	105.2
C-H	[CH2]N(C)CC(CC(=O)O)C(=O)O + hydrogen atom, [H]	94.5
C-H	CN(C)[CH]C(CC(=O)O)C(=O)O + hydrogen atom, [H]	94.5
C-H	CN(C)CC([CH]C(=O)O)C(=O)O + hydrogen atom, [H]	94.4
C-C	[CH2]C(CN(C)C)C(=O)O + O=[C]O	93.7
C-C	CN(C)C[CH]CC(=O)O + O=[C]O	91.0
C-H	CN(C)C[C](CC(=O)O)C(=O)O + hydrogen atom, [H]	90.7
C-N	C[N]C + [CH2]C(CC(=O)O)C(=O)O	83.4
C-C	CN(C)C[CH]C(=O)O + [CH2]C(=O)O	81.3
C-N	methyl radical, [CH3] + C[N]CC(CC(=O)O)C(=O)O	79.7
C-C	[CH2]N(C)C + O=C(O)[CH]CC(=O)O	77.7

## CN(C)CC(F)C(=O)O

bond	radicals formed	bond dissociation enthalpy (kcal/mol)
C-O	CN(C)CC(F)[C]=O + hydroxyl radical, [OH]	109.7
O-H	CN(C)CC(F)C([O])=O + hydrogen atom, [H]	105.7
C-F	CN(C)C[CH]C(=O)O + fluorine atom, [F]	103.8
C-H	[CH2]N(C)CC(F)C(=O)O + hydrogen atom, [H]	93.3
C-H	CN(C)C[C](F)C(=O)O + hydrogen atom, [H]	91.8
C-H	CN(C)[CH]C(F)C(=O)O + hydrogen atom, [H]	91.1
C-C	CN(C)C[CH]F + O=[C]O	90.6
C-N	C[N]C + [CH2]C(F)C(=O)O	81.2
C-N	methyl radical, [CH3] + C[N]CC(F)C(=O)O	79.0
C-C	[CH2]N(C)C + O=C(O)[CH]F	77.2

## CN(C)CCC(=O)O

bond	radicals formed	bond dissociation enthalpy (kcal/mol)
C-O	CN(C)CC[C]=O + hydroxyl radical, [OH]	111.3
O-H	CN(C)CCC([O])=O + hydrogen atom, [H]	106.6
C-H	CN(C)C[CH]C(=O)O + hydrogen atom, [H]	95.2
C-C	[CH2]CN(C)C + O=[C]O	94.4
C-H	[CH2]N(C)CCC(=O)O + hydrogen atom, [H]	94.2
C-H	CN(C)[CH]CC(=O)O + hydrogen atom, [H]	93.4
C-N	C[N]C + [CH2]CC(=O)O	80.9
C-N	methyl radical, [CH3] + C[N]CCC(=O)O	79.5
C-C	[CH2]N(C)C + [CH2]C(=O)O	79.3

## COC(=O)CC(C(=O)O)S(C)(=O)=O

bond	radicals formed	bond dissociation enthalpy (kcal/mol)
O-H	COC(=O)CC(C([O])=O)S(C)(=O)=O + hydrogen atom, [H]	111.4
C-O	COC(=O)CC([C]=O)S(C)(=O)=O + hydroxyl radical, [OH]	110.6
C-H	[CH2]S(=O)(=O)C(CC(=O)OC)C(=O)O + hydrogen atom, [H]	104.6
C-O	methoxy radical, C[O] + CS(=O)(=O)C(C[C]=O)C(=O)O	101.7
C-H	[CH2]OC(=O)CC(C(=O)O)S(C)(=O)=O + hydrogen atom, [H]	99.9
C-H	COC(=O)[CH]C(C(=O)O)S(C)(=O)=O + hydrogen atom, [H]	96.5
C-H	COC(=O)C[C](C(=O)O)S(C)(=O)=O + hydrogen atom, [H]	96.1
C-C	CO[C]=O + [CH2]C(C(=O)O)S(C)(=O)=O	93.0
C-O	methyl radical, [CH3] + CS(=O)(=O)C(CC([O])=O)C(=O)O	89.8
C-C	COC(=O)C[CH]S(C)(=O)=O + O=[C]O	89.7
C-C	[CH2]C(=O)OC + CS(=O)(=O)[CH]C(=O)O	86.0
C-S	COC(=O)CC(C(=O)O)[S](=O)=O + methyl radical, [CH3]	73.0
C-S	COC(=O)C[CH]C(=O)O + C[S](=O)=O	63.0

## COC(=O)CC(C)C(=O)O

bond	radicals formed	bond dissociation enthalpy (kcal/mol)
O-H	COC(=O)CC(C)C([O])=O + hydrogen atom, [H]	110.3
C-O	COC(=O)CC(C)[C]=O + hydroxyl radical, [OH]	110.0
C-H	[CH2]C(CC(=O)OC)C(=O)O + hydrogen atom, [H]	102.2
C-O	methoxy radical, C[O] + CC(C[C]=O)C(=O)O	101.2
C-H	[CH2]OC(=O)CC(C)C(=O)O + hydrogen atom, [H]	100.2
C-C	CO[C]=O + [CH2]C(C)C(=O)O	95.1
C-H	COC(=O)[CH]C(C)C(=O)O + hydrogen atom, [H]	95.0
C-C	C[CH]CC(=O)OC + O=[C]O	92.2
C-H	COC(=O)C[C](C)C(=O)O + hydrogen atom, [H]	91.8
C-O	methyl radical, [CH3] + CC(CC([O])=O)C(=O)O	88.7
C-C	COC(=O)C[CH]C(=O)O + methyl radical, [CH3]	84.4
C-C	[CH2]C(=O)OC + C[CH]C(=O)O	79.3